# Bond strengths, computed (gas phase, 298.15 K, machine-learned potential, ±0.6 kcal/mol)

## CC(C)(C)c1cccc(C(=O)CC#N)c1

bond  radicals formed                                        bond dissociation enthalpy (kcal/mol)
C-C   CC(C)(C)c1cccc([C]=O)c1 + [CH2]C#N                     75.0
C-C   [CH3] (methyl radical) + C[C](C)c1cccc(C(=O)CC#N)c1    76.1
C-H   CC(C)(C)c1cccc(C(=O)[CH]C#N)c1 + [H] (hydrogen atom)   90.8
C-C   C[C](C)C (tert-butyl radical) + N#CCC(=O)c1c[c]ccc1    99.6
C-C   CC(C)(C)c1c[c]ccc1 + N#CC[C]=O                         100.6
C-H   [CH2]C(C)(C)c1cccc(C(=O)CC#N)c1 + [H] (hydrogen atom)  102.5
C-H   CC(C)(C)c1[c]c(C(=O)CC#N)ccc1 + [H] (hydrogen atom)    110.2
C-H   CC(C)(C)c1[c]ccc(C(=O)CC#N)c1 + [H] (hydrogen atom)    111.6
C-H   CC(C)(C)c1cc[c]c(C(=O)CC#N)c1 + [H] (hydrogen atom)    112.5
C-H   CC(C)(C)c1c[c]cc(C(=O)CC#N)c1 + [H] (hydrogen atom)    112.7
C-C   [CH2]C(=O)c1cccc(C(C)(C)C)c1 + [C]#N                   112.9

## CC(C)(C)c1cccc(C(=O)CC(=O)O)c1

bond  radicals formed                                           bond dissociation enthalpy (kcal/mol)
C-C   [CH3] (methyl radical) + C[C](C)c1cccc(C(=O)CC(=O)O)c1    76.2
C-C   CC(C)(C)c1cccc([C]=O)c1 + [CH2]C(=O)O                     79.0
C-C   [CH2]C(=O)c1cccc(C(C)(C)C)c1 + O=[C]O                     86.2
C-H   CC(C)(C)c1cccc(C(=O)[CH]C(=O)O)c1 + [H] (hydrogen atom)   91.4
C-C   C[C](C)C (tert-butyl radical) + O=C(O)CC(=O)c1c[c]ccc1    99.5
C-C   CC(C)(C)c1c[c]ccc1 + O=[C]CC(=O)O                         100.0
C-H   [CH2]C(C)(C)c1cccc(C(=O)CC(=O)O)c1 + [H] (hydrogen atom)  102.2
C-O   CC(C)(C)c1cccc(C(=O)C[C]=O)c1 + [OH] (hydroxyl radical)   109.9
O-H   CC(C)(C)c1cccc(C(=O)CC([O])=O)c1 + [H] (hydrogen atom)    110.5
C-H   CC(C)(C)c1[c]c(C(=O)CC(=O)O)ccc1 + [H] (hydrogen atom)    110.8
C-H   CC(C)(C)c1[c]ccc(C(=O)CC(=O)O)c1 + [H] (hydrogen atom)    111.7
C-H   CC(C)(C)c1cc[c]c(C(=O)CC(=O)O)c1 + [H] (hydrogen atom)    112.4
C-H   CC(C)(C)c1c[c]cc(C(=O)CC(=O)O)c1 + [H] (hydrogen atom)    113.0

## CC(C)(C)c1cccc(C(=O)CC(N)=O)c1

bond  radicals formed                                           bond dissociation enthalpy (kcal/mol)
C-C   [CH3] (methyl radical) + C[C](C)c1cccc(C(=O)CC(N)=O)c1    76.0
C-C   CC(C)(C)c1cccc([C]=O)c1 + [CH2]C(N)=O                     82.2
C-C   [CH2]C(=O)c1cccc(C(C)(C)C)c1 + N[C]=O                     83.3
C-H   CC(C)(C)c1cccc(C(=O)[CH]C(N)=O)c1 + [H] (hydrogen atom)   91.6
C-C   C[C](C)C (tert-butyl radical) + NC(=O)CC(=O)c1c[c]ccc1    99.5
C-C   CC(C)(C)c1c[c]ccc1 + NC(=O)C[C]=O                         100.2
C-N   CC(C)(C)c1cccc(C(=O)C[C]=O)c1 + [NH2] (amino radical)     101.8
C-H   [CH2]C(C)(C)c1cccc(C(=O)CC(N)=O)c1 + [H] (hydrogen atom)  102.6
C-H   CC(C)(C)c1[c]c(C(=O)CC(N)=O)ccc1 + [H] (hydrogen atom)    111.0
C-H   CC(C)(C)c1[c]ccc(C(=O)CC(N)=O)c1 + [H] (hydrogen atom)    111.5
C-H   CC(C)(C)c1c[c]cc(C(=O)CC(N)=O)c1 + [H] (hydrogen atom)    112.4
C-H   CC(C)(C)c1cc[c]c(C(=O)CC(N)=O)c1 + [H] (hydrogen atom)    112.7
N-H   CC(C)(C)c1cccc(C(=O)CC([NH])=O)c1 + [H] (hydrogen atom)   115.2

## CC(C)(C)c1cccc(C(=O)CC2CC2)c1

bond  radicals formed                                          bond dissociation enthalpy (kcal/mol)
C-C   [CH3] (methyl radical) + C[C](C)c1cccc(C(=O)CC2CC2)c1    76.3
C-C   CC(C)(C)c1cccc([C]=O)c1 + [CH2]C1CC1                     81.0
C-H   CC(C)(C)c1cccc(C(=O)[CH]C2CC2)c1 + [H] (hydrogen atom)   87.9
C-C   [CH2]C(=O)c1cccc(C(C)(C)C)c1 + [CH]1CC1                  93.0
C-C   CC(C)(C)c1c[c]ccc1 + O=[C]CC1CC1                         97.8
C-C   C[C](C)C (tert-butyl radical) + O=C(CC1CC1)c1c[c]ccc1    98.7
C-H   [CH2]C(C)(C)c1cccc(C(=O)CC2CC2)c1 + [H] (hydrogen atom)  102.6
C-H   CC(C)(C)c1cccc(C(=O)C[C]2CC2)c1 + [H] (hydrogen atom)    106.1
C-H   CC(C)(C)c1cccc(C(=O)CC2[CH]C2)c1 + [H] (hydrogen atom)   108.7
C-H   CC(C)(C)c1[c]c(C(=O)CC2CC2)ccc1 + [H] (hydrogen atom)    110.4
C-H   CC(C)(C)c1[c]ccc(C(=O)CC2CC2)c1 + [H] (hydrogen atom)    111.4
C-H   CC(C)(C)c1cc[c]c(C(=O)CC2CC2)c1 + [H] (hydrogen atom)    111.9
C-H   CC(C)(C)c1c[c]cc(C(=O)CC2CC2)c1 + [H] (hydrogen atom)    112.5

## CC(C)(C)c1cccc(C(=O)CCN)c1

bond  radicals formed                                        bond dissociation enthalpy (kcal/mol)
C-C   [CH3] (methyl radical) + C[C](C)c1cccc(C(=O)CCN)c1     76.0
C-C   [CH2]C(=O)c1cccc(C(C)(C)C)c1 + [CH2]N                  78.6
C-C   CC(C)(C)c1cccc([C]=O)c1 + [CH2]CN                      85.9
C-N   [CH2]CC(=O)c1cccc(C(C)(C)C)c1 + [NH2] (amino radical)  86.9
C-H   CC(C)(C)c1cccc(C(=O)C[CH]N)c1 + [H] (hydrogen atom)    92.3
C-H   CC(C)(C)c1cccc(C(=O)[CH]CN)c1 + [H] (hydrogen atom)    93.4
C-C   CC(C)(C)c1c[c]ccc1 + NCC[C]=O                          98.7
C-C   C[C](C)C (tert-butyl radical) + NCCC(=O)c1c[c]ccc1     98.7
N-H   CC(C)(C)c1cccc(C(=O)CC[NH])c1 + [H] (hydrogen atom)    100.8
C-H   [CH2]C(C)(C)c1cccc(C(=O)CCN)c1 + [H] (hydrogen atom)   102.5
C-H   CC(C)(C)c1[c]c(C(=O)CCN)ccc1 + [H] (hydrogen atom)     110.5
C-H   CC(C)(C)c1[c]ccc(C(=O)CCN)c1 + [H] (hydrogen atom)     111.4
C-H   CC(C)(C)c1cc[c]c(C(=O)CCN)c1 + [H] (hydrogen atom)     112.1
C-H   CC(C)(C)c1c[c]cc(C(=O)CCN)c1 + [H] (hydrogen atom)     112.5

## CC(C)(C)c1cccc(C(=O)CCO)c1

bond  radicals formed                                          bond dissociation enthalpy (kcal/mol)
C-C   [CH3] (methyl radical) + C[C](C)c1cccc(C(=O)CCO)c1       76.2
C-C   [CH2]C(=O)c1cccc(C(C)(C)C)c1 + [CH2]O                    84.0
C-C   CC(C)(C)c1cccc([C]=O)c1 + [CH2]CO                        86.9
C-H   CC(C)(C)c1cccc(C(=O)[CH]CO)c1 + [H] (hydrogen atom)      94.0
C-H   CC(C)(C)c1cccc(C(=O)C[CH]O)c1 + [H] (hydrogen atom)      95.1
C-O   [CH2]CC(=O)c1cccc(C(C)(C)C)c1 + [OH] (hydroxyl radical)  96.5
C-C   C[C](C)C (tert-butyl radical) + O=C(CCO)c1c[c]ccc1       99.0
C-C   CC(C)(C)c1c[c]ccc1 + O=[C]CCO                            99.5
C-H   [CH2]C(C)(C)c1cccc(C(=O)CCO)c1 + [H] (hydrogen atom)     102.7
O-H   CC(C)(C)c1cccc(C(=O)CC[O])c1 + [H] (hydrogen atom)       107.5
C-H   CC(C)(C)c1[c]c(C(=O)CCO)ccc1 + [H] (hydrogen atom)       110.6
C-H   CC(C)(C)c1[c]ccc(C(=O)CCO)c1 + [H] (hydrogen atom)       111.5
C-H   CC(C)(C)c1cc[c]c(C(=O)CCO)c1 + [H] (hydrogen atom)       112.2
C-H   CC(C)(C)c1c[c]cc(C(=O)CCO)c1 + [H] (hydrogen atom)       112.7